Computed bonds broken and formed (isolated molecules, 298.15 K, bond dissociation enthalpies in kcal/mol, machine-learned potential, ±0.5 kcal/mol):

OCc1nc(Br)c[nH]1 + ClCl -> OCc1nc(Br)c(Cl)[nH]1 + Cl; broken C-H in OCc1nc(Br)c[nH]1 122.1, Cl-Cl in ClCl 57.8; formed C-Cl in OCc1nc(Br)c(Cl)[nH]1 102.1, H-Cl in Cl 103.0; ΔH 179.9 - 205.1 = -25.2 kcal/mol

OOCC=Cc1ccc(F)cc1 + [H][H] -> O + OCC=Cc1ccc(F)cc1; broken O-O in OOCC=Cc1ccc(F)cc1 44.9, H-H in [H][H] 104.1; formed O-H in O 118.6, O-H in OCC=Cc1ccc(F)cc1 105.8; ΔH 149.0 - 224.4 = -75.4 kcal/mol